Interaction energies, computed (isolated molecules, molecules kept rigid in the shapes that they have in contact, zero with the same shapes far apart, ±0.004 eV):

**CS and Nc1ccccc1, S···N**

distance (Å)  energy (eV)
3.19          -0.113
3.39          -0.181
3.59          -0.197
3.79          -0.188
3.99          -0.167
4.29          -0.132
4.59          -0.101
5.09          -0.063
5.59          -0.039
6.59          -0.017
7.59          -0.008
9.59          -0.003

**Nc1ccco1 and C1CCOC1, H···O**

distance (Å)  energy (eV)
1.54          -0.098
1.74          -0.293
1.94          -0.335
2.14          -0.313
2.34          -0.269
2.64          -0.201
2.94          -0.146
3.44          -0.085
3.94          -0.051
4.94          -0.021
5.94          -0.011
7.94          -0.004